# Geometry and vibrations of NN[C@]1(Br)CC[C@H](C(N)=O)C1, C6H12BrN3O (computed, gas phase, Å, at the energy minimum)

Frequencies (harmonic, cm-1): 30, 39, 120, 134, 164, 175, 192, 253, 269, 303, 312, 338, 365, 480, 505, 587, 604, 628, 651, 742, 770, 785, 844, 888, 959, 967, 979, 1010, 1042, 1086, 1093, 1140, 1194, 1213, 1231, 1254, 1259, 1298, 1313, 1316, 1334, 1345, 1398, 1433, 1478, 1489, 1503, 1521, 1628, 1677, 1763, 3044, 3055, 3076, 3081, 3124, 3128, 3136, 3421, 3562, 3573, 3611, 3753
Zero-point energy: 121.0 kcal/mol
Entropy at 298.15 K (vibrations below 60 cm^-1 counted as 60): 456.3 J/(mol K)
Rotational constants (GHz): 1.409, 0.486, 0.412

23
NN[C@]1(Br)CC[C@H](C(N)=O)C1 C6H12BrN3O
H -0.82 -0.20 -3.67
H -1.94 0.02 1.17
H -1.23 -1.57 0.97
H 0.14 -1.50 -3.38
H 0.79 -0.81 1.73
H 2.09 0.25 0.03
N 0.14 -0.50 -3.56
C 0.36 -0.32 -1.17
Br 0.99 -2.30 -0.99
H 0.84 1.49 -0.21
N 0.68 0.17 -2.44
H 0.42 -0.06 3.80
C -1.11 -0.33 -0.80
O -0.21 2.29 1.79
H -1.49 0.66 -1.07
C 0.06 1.16 2.17
N 0.14 0.85 3.49
H 1.67 0.28 -2.57
C 0.26 0.00 1.22
H -0.01 1.58 4.17
C 1.02 0.43 -0.03
H -1.68 -1.09 -1.34
C -1.12 -0.52 0.71